**Isomers (calculated, gas phase, 298.15 K)**

C12H12F3OP (±3 kJ/mol):

isomer	enthalpy above the lowest of these (kJ/mol)
CP(C)CC(=C=O)c1ccc(C(F)(F)F)cc1	12
CP(C)C(=C=O)Cc1ccc(C(F)(F)F)cc1	0

C5H7N (±1.2 kJ/mol):

isomer	enthalpy above the lowest of these (kJ/mol)
C#CCCN=C	26
C=NCC#CC	22
C#CC/N=C/C	15
C#CC/C=N/C	15
CC#C/C=N/C	0

C7H11F3O3 (±1 kJ/mol):

isomer	enthalpy above the lowest of these (kJ/mol)
O[C@@H](C1CC1)[C@H](O)COC(F)(F)F	2
O[C@H](COC(F)(F)F)[C@H](O)C1CC1	0

C17H19NO2 (±1.3 kJ/mol):

isomer	enthalpy above the lowest of these (kJ/mol)
C=CC#C[C@H]1CCC[C@@H]1C(=O)Nc1ccccc1CO	3
C=CC#C[C@H]1CCC[C@H]1C(=O)Nc1ccccc1CO	0

C7H10O3 (±0.8 kJ/mol):

isomer	enthalpy above the lowest of these (kJ/mol)
C=CO[C@H](/C=C/C=O)OC	0
C=CO[C@H](/C=C\C=O)OC	12

C11H13F3O2S (±3 kJ/mol):

isomer	enthalpy above the lowest of these (kJ/mol)
C[S@](=O)C[C@H](CO)c1ccc(C(F)(F)F)cc1	62
CSCOCOCc1ccc(C(F)(F)F)cc1	85
CS[C@H](O)[C@@H](O)Cc1ccc(C(F)(F)F)cc1	0
CSc1oc2c(c1OC(F)(F)F)[C@H](C)CCC2	51
CS(=O)(=O)CCCc1ccc(C(F)(F)F)cc1	3
CO[C@](O)(Cc1ccc(C(F)(F)F)cc1)SC	23